# Isomers of C12H17BrN2O4S (computed, isolated molecules, 298.15 K, machine-learned potential, ±4 kJ/mol)

| isomer | relative enthalpy (kJ/mol) |
| --- | --- |
| C[C@H]1[C@H](C(=O)Nc2csc(O)c2Br)CO[C@]1(O)N(C)C | 0.0 |
| CCO[C@]1(Br)CC[C@H](S(=O)(=O)c2ncccc2OC)N1 | 105.6 |